Calculated reaction enthalpies from bond strengths (isolated molecules, 298.15 K, bond dissociation enthalpies in kcal/mol, ±0.6 kcal/mol)

C=Cc1cc(C2CC2)c(-c2ccccc2)o1 + O -> OC1CC1 + C=Cc1ccc(-c2ccccc2)o1
Broken: C-C in C=Cc1cc(C2CC2)c(-c2ccccc2)o1 118.7, O-H in O 118.6
Formed: C-O in OC1CC1 102.7, C-H in C=Cc1ccc(-c2ccccc2)o1 119.6
ΔH = 237.3 - 222.3 = 15.0 kcal/mol